Calculated reaction enthalpies from bond strengths (gas phase, 298.15 K, bond dissociation enthalpies in kJ/mol, machine-learned potential, ±2 kJ/mol)

CCC(C)CCC=O + C (methane) → CCC(C)CCC(C)=O + [H][H] (hydrogen); broken C-H in CCC(C)CCC=O 373, C-H in C (methane) 438; formed C-C in CCC(C)CCC(C)=O 353, H-H in [H][H] (hydrogen) 435; ΔH 811 - 788 = 23 kJ/mol

NC(=O)c1cc[nH]c1 + F (hydrogen fluoride) → NF + O=Cc1cc[nH]c1; broken N-C in NC(=O)c1cc[nH]c1 407, F-H in F (hydrogen fluoride) 570; formed N-F in NF 292, C-H in O=Cc1cc[nH]c1 376; ΔH 977 - 668 = 309 kJ/mol

CC(C)CCN=O + Br (hydrogen bromide) → O=NCCBr + CCC (propane); broken C-C in CC(C)CCN=O 362, Br-H in Br (hydrogen bromide) 365; formed C-Br in O=NCCBr 286, C-H in CCC (propane) 412; ΔH 727 - 698 = 29 kJ/mol

CCCCCC (hexane) + ClCl (chlorine) → CCCCCCl + CCl (chloromethane); broken C-C in CCCCCC (hexane) 374, Cl-Cl in ClCl (chlorine) 242; formed C-Cl in CCCCCCl 356, C-Cl in CCl (chloromethane) 350; ΔH 616 - 706 = -90 kJ/mol

C[Si](C)(C)CCC#N + O (water) → C[Si](C)(C)CC(O)C#N + [H][H] (hydrogen); broken C-H in C[Si](C)(C)CCC#N 373, O-H in O (water) 496; formed C-O in C[Si](C)(C)CC(O)C#N 342, H-H in [H][H] (hydrogen) 435; ΔH 869 - 777 = 92 kJ/mol

C=C(C)CN(C)C=O + C (methane) → CCN(C)C=O + C=CC (propene); broken C-C in C=C(C)CN(C)C=O 386, C-H in C (methane) 438; formed C-C in CCN(C)C=O 347, C-H in C=CC (propene) 450; ΔH 824 - 797 = 27 kJ/mol

C[N+]([O-])=CO + CCl (chloromethane) → C (methane) + [O-][N+](=CO)CCl; broken H-C in C[N+]([O-])=CO 392, C-Cl in CCl (chloromethane) 350; formed H-C in C (methane) 438, C-Cl in [O-][N+](=CO)CCl 304; ΔH 742 - 742 = 0 kJ/mol

CN(C)CCCl + S (hydrogen sulfide) → CN(C)CCS + Cl (hydrogen chloride); broken C-Cl in CN(C)CCCl 351, S-H in S (hydrogen sulfide) 380; formed C-S in CN(C)CCS 315, Cl-H in Cl (hydrogen chloride) 431; ΔH 731 - 746 = -15 kJ/mol

COCN=CCF + OO (hydrogen peroxide) → O (water) + COCN=C(O)CF; broken H-C in COCN=CCF 412, O-O in OO (hydrogen peroxide) 210; formed H-O in O (water) 496, C-O in COCN=C(O)CF 450; ΔH 622 - 946 = -324 kJ/mol